## Calculated enthalpies of isomers (gas phase, 298.15 K)

### C4H3F6NO2 (±0.02 eV)

isomer	ΔH relative to the lowest isomer listed (eV)
N=C(COC(F)(F)F)OC(F)(F)F	0.000
FC(F)(F)O/C=N/COC(F)(F)F	0.239
O/N=C(\COC(F)(F)F)C(F)(F)F	1.622

### C7H9F3O3 (±0.01 eV)

isomer	ΔH relative to the lowest isomer listed (eV)
COC(=O)[C@H]1CC[C@@H]1OC(F)(F)F	0.000
COC(=O)[C@H]1CC[C@H]1OC(F)(F)F	0.061

### C7H12O (±0.008 eV)

isomer	ΔH relative to the lowest isomer listed (eV)
CO/C=C/C1CCC1	0.000
CO/C=C\C1CCC1	0.072

### C5H9NSi (±0.014 eV)

isomer	ΔH relative to the lowest isomer listed (eV)
[SiH3]N1C=CC=CC1	0.000
[SiH3]C1C=CNC=C1	0.422
N#C[C@H]1CC[C@@H]1[SiH3]	0.523
CC#CCC(=N)[SiH3]	1.639
C#CCCC(=N)[SiH3]	1.836
C#CC[C@H]1C[N@]1[SiH3]	1.910

### C10H22N4O2 (±0.011 eV)

isomer	ΔH relative to the lowest isomer listed (eV)
CN[C@]12NC[C@H](NO)C[C@@]1(O)CNC[C@H]2C	0.000
CN[C@]12NC[C@H](NO)C[C@]1(O)CNC[C@@H]2C	0.097
CN[C@]12NC[C@H](NO)C[C@]1(O)CNC[C@H]2C	0.165
CN[C@]12NC[C@@H](NO)C[C@]1(O)CNC[C@@H]2C	0.170

### C10H14N2O (±0.02 eV)

isomer	ΔH relative to the lowest isomer listed (eV)
NCCNC(=O)Cc1ccccc1	0.000
NCCC(=O)NCc1ccccc1	0.001
CC(=O)N(C)Cc1ccc(N)cc1	0.053
CN(CN)C(=O)Cc1ccccc1	0.220
CN(Cc1ccccc1)C(=O)CN	0.365
CCC(=O)N(C)Cc1ccncc1	0.377
Nc1ccc(C/N=C/CCO)cc1	0.952
CN(C)CC(=O)Cc1ccncc1	1.180
COCC/N=C/c1ccc(N)cc1	1.310
NC/C=C/OCc1ccc(N)cc1	1.445
CN(/C=C/c1ccncc1)CCO	1.512
COc1ccc(C/N=C/CN)cc1	1.596

### C15H15N (±0.011 eV)

isomer	ΔH relative to the lowest isomer listed (eV)
C/C(=C/c1ccccc1)c1ccc(N)cc1	0.000
C/C(=C\c1ccccc1)c1ccc(N)cc1	0.014

### C7H11BO4 (±0.01 eV)

isomer	ΔH relative to the lowest isomer listed (eV)
O=C1[C@H](B(O)O)CC[C@H]1[C@H]1CO1	0.000
O=C1[C@H](B(O)O)CC[C@@H]1[C@@H]1CO1	0.010
O=C1[C@H](B(O)O)CC[C@@H]1[C@H]1CO1	0.033
O=C1[C@H](B(O)O)CC[C@H]1[C@@H]1CO1	0.035